## Reaction thermochemistry (computed, gas phase, 298.15 K, machine-learned potential, ±0.03 eV)

| reaction | reaction enthalpy (eV) | Gibbs energy of reaction (eV) |
| --- | --- | --- |
| C=CC(CC#N)OC=C[SiH3] + C (methane) ⇌ C#N (hydrogen cyanide) + C=CC(CC)OC=C[SiH3] | 0.354 | 0.349 |
| C=CC(CC#N)OC=C[SiH3] + O (water) ⇌ C=CC(CC#N)OCC(O)[SiH3] | -0.057 | 0.450 |
| C=CC(CC#N)OC=C[SiH3] + [H][H] (hydrogen) ⇌ C=CC(CC#N)OCC[SiH3] | -1.065 | -0.700 |
| C=CC(CC#N)OC=C[SiH3] + O (water) ⇌ C=CC(CC(N)=O)OC=C[SiH3] | -0.791 | -0.278 |
| C=CC(CC(=O)O)OC=CC=O + C (methane) ⇌ C=CC(CC)OC=CC=O + O=CO (formic acid) | 0.386 | 0.304 |
| C=CC(CC(=O)O)OC=CC=O + C (methane) ⇌ C=COC(C=C)CC(=O)O + CC=O (acetaldehyde) | 0.366 | 0.265 |
| C=CC(CC(=O)O)OC=CC=O + C#N (hydrogen cyanide) ⇌ C=CC(CC(=O)O)OC=CC(O)C#N | -0.283 | 0.216 |
| C=CC(CC(=O)O)OC=CC=O + BrBr (bromine) ⇌ O=CC=COC(CC(=O)O)C(Br)CBr | -1.153 | -0.628 |
| C=CC(CC(C)=O)OC=C[Si](C)(C)C + Cl (hydrogen chloride) ⇌ C=CC(CC(C)=O)OCC(Cl)[Si](C)(C)C | -0.483 | 0.008 |
| C=CC(CC(C)=O)OC=C[Si](C)(C)C + C=CC=C (1,3-butadiene) ⇌ C=CC(CC(C)=O)OC1CC=CCC1[Si](C)(C)C | -1.584 | -0.897 |
| C=CC(CC(C)=O)OC=C[Si](C)(C)C + [H][H] (hydrogen) ⇌ CCC(CC(C)=O)OC=C[Si](C)(C)C | -1.377 | -0.985 |
| C=CC(CC(C)=O)OC=C[Si](C)(C)C + CO (methanol) ⇌ C=CC(CC(C)(O)OC)OC=C[Si](C)(C)C | -0.344 | 0.264 |
| C=CC(CC)OC=CC#N + [H][H] (hydrogen) ⇌ CCC(CC)OC=CC#N | -1.317 | -0.933 |
| C=CC(CC)OC=CC#N + ClCl (chlorine) ⇌ C=CC(CCCl)OC=CC#N + Cl (hydrogen chloride) | -1.246 | -1.225 |
| C=CC(CC)OC=CC#N + Br (hydrogen bromide) ⇌ CCC(CCBr)OC=CC#N | -0.746 | -0.240 |
| C=CC(CC)OC=CC#N + BrBr (bromine) ⇌ CCC(OC=CC#N)C(Br)CBr | -1.212 | -0.689 |
| C=CC(CCO)OC=CCC + ClCl (chlorine) ⇌ C=CC(Cl)(CCO)OC=CCC + Cl (hydrogen chloride) | -1.377 | -1.342 |
| C=CC(CCO)OC=CCC + BrBr (bromine) ⇌ C=CC(CCO)OC(Br)C(Br)CC | -1.337 | -0.834 |
| C=CC(CCO)OC=CCC + ClCl (chlorine) ⇌ C=CC(OC=CCC)C(Cl)CO + Cl (hydrogen chloride) | -1.238 | -1.224 |
| C=CC(CCO)OC=CCC + [H][H] (hydrogen) ⇌ C=CC(CCO)OCCCC | -1.145 | -0.784 |
| C=CC(CCO)OC=CCC(C)=O + O (water) ⇌ C=CC(CCO)OC(O)CCC(C)=O | -0.792 | -0.239 |
| C=CC(CCO)OC=CCC(C)=O + ClCl (chlorine) ⇌ C=CC(Cl)(CCO)OC=CCC(C)=O + Cl (hydrogen chloride) | -1.405 | -1.359 |
| C=CC(CCO)OC=CCC(C)=O ⇌ C=CC(CC=O)OC=CCC(C)=O + [H][H] (hydrogen) | 0.862 | 0.428 |
| C=CC(CCO)OC=CCC(C)=O ⇌ C=CC(C=C)OC=CCC(C)=O + O (water) | 0.536 | 0.009 |
| C=CC(CCO)OC=CCCO + [H][H] (hydrogen) ⇌ CCC(CCO)OC=CCCO | -1.272 | -0.922 |
| C=CC(CCO)OC=CCCO + BrBr (bromine) ⇌ OCCC=COC(CCO)C(Br)CBr | -1.234 | -0.683 |
| C=CC(CCO)OC=CCCO + ClCl (chlorine) ⇌ C=CC(Cl)(CCO)OC=CCCO + Cl (hydrogen chloride) | -1.315 | -1.282 |
| C=CC(CCO)OC=CCCO + O (water) ⇌ C=CC(CCO)OC(O)CCCO | -0.739 | -0.161 |
| C=CC(CCl)OC=CC#N ⇌ C=CC(=C)OC=CC#N + Cl (hydrogen chloride) | 0.362 | -0.100 |
| C=CC(CCl)OC=CC#N + Cl (hydrogen chloride) ⇌ N#CC=COC(CCl)CCCl | -0.686 | -0.231 |
| C=CC(CCl)OC=CC#N + O (water) ⇌ C=CC(CCl)OCC(O)C#N | -0.152 | 0.333 |
| C=CC(CCl)OC=CC#N + O (water) ⇌ C=CC(CCl)OC(O)CC#N | -0.633 | -0.148 |
| C=CC(CF)OC=COC(C)=O + Cl (hydrogen chloride) ⇌ C=CC(CF)OC(Cl)COC(C)=O | -0.834 | -0.339 |
| C=CC(CF)OC=COC(C)=O + C=CC=C (1,3-butadiene) ⇌ C=CC(CF)OC1CC=CCC1OC(C)=O | -1.967 | -1.278 |
| C=CC(CF)OC=COC(C)=O + Br (hydrogen bromide) ⇌ C=CC(CF)OCC(Br)OC(C)=O | -0.675 | -0.173 |
| C=CC(CF)OC=COC(C)=O + ClCl (chlorine) ⇌ C=CC(CF)OC=COC(=O)CCl + Cl (hydrogen chloride) | -0.912 | -0.858 |
| C=CC(CF)OC=C[SiH3] + ClCl (chlorine) ⇌ C=CC(OC=C[SiH3])C(F)Cl + Cl (hydrogen chloride) | -1.257 | -1.229 |
| C=CC(CF)OC=C[SiH3] + Br (hydrogen bromide) ⇌ C=CC(CF)OCC([SiH3])Br | -0.409 | 0.045 |
| C=CC(CF)OC=C[SiH3] + O (water) ⇌ OCCC(CF)OC=C[SiH3] | -0.407 | 0.083 |
| C=CC(CF)OC=C[SiH3] + BrBr (bromine) ⇌ FCC(OC=C[SiH3])C(Br)CBr | -1.169 | -0.657 |
| C=CC(CN)OC=COC(F)(F)F + Br (hydrogen bromide) ⇌ C=CC(CN)OC(Br)COC(F)(F)F | -0.897 | -0.411 |
| C=CC(CN)OC=COC(F)(F)F + C (methane) ⇌ C=CC(C)OC=COC(F)(F)F + CN (methylamine) | 0.233 | 0.155 |
| C=CC(CN)OC=COC(F)(F)F + [H][H] (hydrogen) ⇌ CCC(CN)OC=COC(F)(F)F | -1.298 | -0.916 |
| C=CC(CN)OC=COC(F)(F)F + Cl (hydrogen chloride) ⇌ CC(Cl)C(CN)OC=COC(F)(F)F | -0.655 | -0.184 |
| C=CC(CN)OC=C[N+](=O)[O-] + C=CC=C (1,3-butadiene) ⇌ NCC(OC=C[N+](=O)[O-])C1CC=CCC1 | -1.702 | -1.035 |
| C=CC(CN)OC=C[N+](=O)[O-] + BrBr (bromine) ⇌ C=CC(CN)OC(Br)C(Br)[N+](=O)[O-] | -0.899 | -0.387 |
| C=CC(CN)OC=C[N+](=O)[O-] + ClCl (chlorine) ⇌ C=CC(OC=C[N+](=O)[O-])C(N)Cl + Cl (hydrogen chloride) | -1.397 | -1.353 |
| C=CC(CN)OC=C[N+](=O)[O-] + Cl (hydrogen chloride) ⇌ C=CC(CN)OC(Cl)C[N+](=O)[O-] | -0.559 | -0.106 |